Computed conformers (gas phase, atoms numbered as in the SMILES, hydrogens last, from a machine-learned potential, ±0.4 kJ/mol)

CC[C@@H]1[C@@H](NN)[C@@H](C)[C@H](C(F)(F)CN)[C@@H]1B(O)O

conformer	shape	relative energy (kJ/mol)
1	C1-C2-C3-C4 179°; C3-C4-N5-N6 -63°; C4-N5-N6-H27 -81°; C7-C9-C10-F11 -43°; C9-C10-C13-N14 -179°	0.00
2	C1-C2-C3-C4 -177°; C3-C4-N5-N6 65°; C4-N5-N6-H27 95°; C7-C9-C10-F11 62°; C9-C10-C13-N14 -58°	8.13
3	C1-C2-C3-C4 -74°; C3-C4-N5-N6 -164°; C4-N5-N6-H27 151°; C7-C9-C10-F11 -60°; C9-C10-C13-N14 -59°	13.95

CC[C@@H]1[C@@H](NN)[C@@H](C)[C@H](C(F)(F)CN)[C@H]1B(O)O

conformer	shape	relative energy (kJ/mol)
1	C1-C2-C3-C4 -172°; C3-C4-N5-N6 -76°; C4-N5-N6-H27 158°; C7-C9-C10-F11 -57°; C9-C10-C13-N14 -57°	0.00
2	C1-C2-C3-C4 -71°; C3-C4-N5-N6 -75°; C4-N5-N6-H27 156°; C7-C9-C10-F11 70°; C9-C10-C13-N14 77°	23.22
3	C1-C2-C3-C4 179°; C3-C4-N5-N6 41°; C4-N5-N6-H27 -87°; C7-C9-C10-F11 -56°; C9-C10-C13-N14 61°	28.93
4	C1-C2-C3-C4 -97°; C3-C4-N5-N6 -83°; C4-N5-N6-H27 89°; C7-C9-C10-F11 -64°; C9-C10-C13-N14 63°	50.11
5	C1-C2-C3-C4 -71°; C3-C4-N5-N6 -64°; C4-N5-N6-H27 -173°; C7-C9-C10-F11 -53°; C9-C10-C13-N14 -176°	50.46

CC[C@@H]1[C@@H](NN)[C@H](C)[C@@H](C(F)(F)CN)[C@H]1B(O)O

conformer	shape	relative energy (kJ/mol)
1	C1-C2-C3-C4 -63°; C3-C4-N5-N6 70°; C4-N5-N6-H27 94°; C7-C9-C10-F11 -61°; C9-C10-C13-N14 58°	0.00
2	C1-C2-C3-C4 -170°; C3-C4-N5-N6 56°; C4-N5-N6-H27 92°; C7-C9-C10-F11 166°; C9-C10-C13-N14 176°	10.82
3	C1-C2-C3-C4 -61°; C3-C4-N5-N6 -170°; C4-N5-N6-H27 -159°; C7-C9-C10-F11 -176°; C9-C10-C13-N14 -175°	11.51
4	C1-C2-C3-C4 -61°; C3-C4-N5-N6 -170°; C4-N5-N6-H27 82°; C7-C9-C10-F11 171°; C9-C10-C13-N14 180°	18.60
5	C1-C2-C3-C4 68°; C3-C4-N5-N6 -68°; C4-N5-N6-H27 -83°; C7-C9-C10-F11 -174°; C9-C10-C13-N14 -174°	31.35

O=C(CS)OCB(O)O

conformer	shape	relative energy (kJ/mol)
1	O1-C2-C3-S4 -92°; C2-C3-S4-H12 67°; O1-C2-O5-C6 8°; C2-O5-C6-B7 77°; O5-C6-B7-O8 -175°	0.00
2	O1-C2-C3-S4 -92°; C2-C3-S4-H12 62°; O1-C2-O5-C6 2°; C2-O5-C6-B7 166°; O5-C6-B7-O8 174°	5.54
3	O1-C2-C3-S4 101°; C2-C3-S4-H12 69°; O1-C2-O5-C6 -7°; C2-O5-C6-B7 76°; O5-C6-B7-O8 125°; hydrogen bond O9-H···O1 1.92 Å	17.98
4	O1-C2-C3-S4 122°; C2-C3-S4-H12 -147°; O1-C2-O5-C6 -3°; C2-O5-C6-B7 72°; O5-C6-B7-O8 -159°	28.80